# Proton affinities (calculated, gas phase, 298.15 K, ±2 kJ/mol)

## N#CCC(N)(O)CC(=O)O

ion formed: atom, proton affinity (kJ/mol)
- N#CCC([NH3+])(O)CC(=O)O: N, 883.8
- [NH+]#CCC(N)(O)CC(=O)O: N, 806.7

## N#CCC(N)(O)Cc1ccc(F)cc1

- N#CCC([NH3+])(O)Cc1ccc(F)cc1: N, 892.1
- [NH+]#CCC(N)(O)Cc1ccc(F)cc1: N, 823.0

## N#CCC(N)(O)c1ccc([N+](=O)[O-])cc1

- N#CCC([NH3+])(O)c1ccc([N+](=O)[O-])cc1: N, 845.4
- [NH+]#CCC(N)(O)c1ccc([N+](=O)[O-])cc1: N, 793.1

## N#CCCC(N)(O)O

- N#CCCC([NH3+])(O)O: N, 891.4
- [NH+]#CCCC(N)(O)O: N, 816.4